**Geometry and vibrations (computed, gas phase, Å, at the energy minimum)**

O=[N+]([O-])CCc1ccco1, C6H7NO3

17
O=[N+]([O-])CCc1ccco1 C6H7NO3
O 0.6093 -2.1484 -1.8310
N 1.3186 -1.3060 -1.3074
O 2.2404 -1.5357 -0.5393
C 1.0516 0.1293 -1.6390
C 0.9527 0.9548 -0.3652
C -0.1920 0.5405 0.4829
C -0.2884 -0.1503 1.6453
C -1.6889 -0.2846 1.9194
C -2.3302 0.3310 0.8993
O -1.4357 0.8412 0.0084
H 1.8902 0.4471 -2.2545
H 0.1323 0.1369 -2.2137
H 0.8452 2.0004 -0.6566
H 1.8743 0.8531 0.2021
H 0.5365 -0.5243 2.2255
H -2.1498 -0.7740 2.7582
H -3.3661 0.4892 0.6657

Frequencies (harmonic, cm-1): 30, 38, 58, 149, 222, 356, 392, 493, 609, 612, 644, 688, 693, 751, 824, 877, 884, 900, 932, 977, 990, 1030, 1061, 1112, 1176, 1202, 1247, 1254, 1294, 1368, 1374, 1414, 1428, 1470, 1485, 1553, 1617, 1651, 3066, 3098, 3137, 3178, 3261, 3271, 3295
Zero-point energy: 3.543 eV
Entropy at 298.15 K (vibrations below 60 cm^-1 counted as 60): 396.0 J/(mol K)
Rotational constants (GHz): 2.619, 0.888, 0.860

O=[N+]([O-])c1ccc(CCC(F)(F)F)cc1, C9H8F3NO2

23
O=[N+]([O-])c1ccc(CCC(F)(F)F)cc1 C9H8F3NO2
O 4.4493 -1.9462 -0.3206
N 3.9703 -0.9749 -0.8863
O 4.5972 -0.1977 -1.5909
C 2.5354 -0.7221 -0.7060
C 1.7964 -1.5914 0.0805
C 0.4398 -1.3457 0.2400
C -0.1695 -0.2519 -0.3758
C -1.6310 0.0287 -0.1616
C -1.8369 0.9193 1.0630
C -3.2885 1.2167 1.3167
F -3.8567 1.8478 0.2804
F -3.9962 0.0996 1.5315
F -3.4452 1.9977 2.3904
C 0.6072 0.6005 -1.1612
C 1.9654 0.3737 -1.3339
H 2.2811 -2.4349 0.5456
H -0.1542 -2.0172 0.8458
H -2.1717 -0.9071 -0.0234
H -2.0457 0.5211 -1.0407
H -1.3266 1.8736 0.9381
H -1.4416 0.4428 1.9593
H 0.1436 1.4476 -1.6492
H 2.5782 1.0200 -1.9418

Frequencies (harmonic, cm-1): 20, 34, 46, 55, 106, 140, 162, 223, 294, 341, 380, 384, 411, 418, 507, 529, 545, 567, 625, 641, 679, 712, 766, 784, 818, 853, 854, 872, 893, 986, 996, 999, 1036, 1064, 1107, 1134, 1137, 1186, 1198, 1237, 1253, 1289, 1329, 1339, 1342, 1354, 1387, 1425, 1450, 1485, 1510, 1536, 1587, 1652, 1656, 3062, 3074, 3109, 3132, 3183, 3184, 3235, 3235
Zero-point energy: 4.497 eV
Entropy at 298.15 K (vibrations below 60 cm^-1 counted as 60): 484.3 J/(mol K)
Rotational constants (GHz): 2.004, 0.199, 0.192

O=[N+]([O-])c1ccc(CCO)cc1, C8H9NO3

21
O=[N+]([O-])c1ccc(CCO)cc1 C8H9NO3
O 3.0396 0.3882 3.0436
N 2.9950 0.7486 1.8767
O 3.9338 1.2280 1.2584
C 1.7200 0.5940 1.1660
C 1.6412 0.9825 -0.1609
C 0.4281 0.8347 -0.8224
C -0.6886 0.3095 -0.1697
C -1.9781 0.0937 -0.9086
C -2.0801 -1.3327 -1.4455
O -1.0733 -1.6250 -2.3953
C -0.5672 -0.0729 1.1689
C 0.6340 0.0663 1.8480
H 2.5111 1.3904 -0.6509
H 0.3445 1.1353 -1.8579
H -2.0499 0.7864 -1.7469
H -2.8242 0.2775 -0.2441
H -3.0268 -1.4618 -1.9656
H -2.0502 -2.0436 -0.6141
H -0.2236 -1.6001 -1.9490
H -1.4260 -0.4792 1.6870
H 0.7409 -0.2196 2.8823

Frequencies (harmonic, cm-1): 37, 59, 63, 121, 178, 232, 301, 320, 354, 382, 420, 447, 529, 543, 628, 641, 709, 766, 783, 855, 857, 870, 893, 956, 987, 999, 1036, 1050, 1091, 1123, 1134, 1192, 1198, 1229, 1233, 1333, 1346, 1363, 1387, 1391, 1420, 1448, 1486, 1514, 1535, 1586, 1650, 1654, 3016, 3050, 3105, 3113, 3183, 3191, 3234, 3234, 3826
Zero-point energy: 4.481 eV
Entropy at 298.15 K (vibrations below 60 cm^-1 counted as 60): 433.6 J/(mol K)
Rotational constants (GHz): 2.476, 0.460, 0.426

O=[N+]([O-])c1ccc(CCc2cccs2)cc1, C12H11NO2S

27
O=[N+]([O-])c1ccc(CCc2cccs2)cc1 C12H11NO2S
O 0.6173 2.8747 3.5861
N -0.4548 2.7486 3.0126
O -1.3832 3.5401 3.0916
C -0.6405 1.5638 2.1675
C -1.8539 1.3881 1.5207
C -2.0206 0.2618 0.7276
C -0.9957 -0.6745 0.5806
C -1.1729 -1.8555 -0.3294
C -0.8224 -1.5125 -1.7900
C 0.5916 -1.0558 -1.9555
C 1.0493 0.2215 -2.1193
C 2.4693 0.3084 -2.1556
C 3.0676 -0.9089 -2.0120
S 1.9088 -2.1601 -1.8383
C 0.2129 -0.4610 1.2450
C 0.4005 0.6575 2.0451
H -2.6371 2.1183 1.6476
H -2.9628 0.1056 0.2185
H -0.5396 -2.6780 0.0051
H -2.2067 -2.2014 -0.2901
H -1.0184 -2.3862 -2.4133
H -1.4783 -0.7130 -2.1381
H 0.3861 1.0701 -2.2017
H 3.0183 1.2282 -2.2848
H 4.1191 -1.1401 -2.0137
H 1.0179 -1.1744 1.1285
H 1.3282 0.8349 2.5653

Frequencies (harmonic, cm-1): 18, 33, 34, 57, 78, 110, 168, 232, 280, 314, 349, 373, 405, 418, 504, 529, 532, 561, 603, 630, 641, 665, 707, 710, 757, 766, 782, 839, 850, 862, 866, 870, 915, 936, 948, 984, 995, 1023, 1036, 1061, 1096, 1114, 1133, 1139, 1198, 1210, 1228, 1237, 1283, 1329, 1342, 1354, 1377, 1387, 1397, 1449, 1484, 1487, 1497, 1535, 1583, 1584, 1650, 1655, 3043, 3048, 3089, 3101, 3179, 3186, 3206, 3223, 3234, 3235, 3254
Zero-point energy: 5.640 eV
Entropy at 298.15 K (vibrations below 60 cm^-1 counted as 60): 498.1 J/(mol K)
Rotational constants (GHz): 0.956, 0.262, 0.230

O=[N+]([O-])c1ccc(CCc2ccncc2)cc1, C13H12N2O2

29
O=[N+]([O-])c1ccc(CCc2ccncc2)cc1 C13H12N2O2
O -0.8506 2.7498 -4.2773
N 0.0333 2.6618 -3.4373
O 1.1892 3.0229 -3.6018
C -0.3190 2.0770 -2.1382
C -1.6259 1.6678 -1.9218
C -1.9467 1.1111 -0.6923
C -0.9824 0.9643 0.3069
C -1.3380 0.2968 1.6049
C -1.2453 -1.2385 1.5110
C 0.1596 -1.6985 1.2501
C 1.0832 -1.7988 2.2880
C 2.3914 -2.1672 2.0037
N 2.8368 -2.4354 0.7729
C 1.9470 -2.3418 -0.2175
C 0.6162 -1.9832 -0.0326
C 0.3212 1.3925 0.0531
C 0.6644 1.9527 -1.1702
H -2.3602 1.7902 -2.7021
H -2.9626 0.7888 -0.5040
H -2.3549 0.5689 1.8903
H -0.6711 0.6445 2.3950
H -1.6015 -1.6661 2.4491
H -1.9050 -1.5895 0.7162
H 0.7888 -1.5967 3.3099
H 3.1184 -2.2530 2.8012
H 2.3173 -2.5625 -1.2104
H -0.0507 -1.9218 -0.8825
H 1.0785 1.2789 0.8172
H 1.6685 2.2848 -1.3813

Frequencies (harmonic, cm-1): 22, 28, 38, 59, 81, 107, 163, 228, 273, 333, 350, 376, 385, 397, 418, 501, 522, 529, 584, 627, 641, 678, 707, 757, 764, 780, 791, 823, 852, 864, 870, 886, 949, 962, 980, 986, 996, 1004, 1009, 1024, 1036, 1091, 1103, 1120, 1134, 1159, 1198, 1218, 1231, 1240, 1250, 1274, 1329, 1342, 1354, 1373, 1377, 1386, 1446, 1449, 1492, 1497, 1532, 1535, 1584, 1611, 1648, 1651, 1655, 3045, 3047, 3093, 3102, 3167, 3171, 3179, 3184, 3186, 3189, 3234, 3234
Zero-point energy: 6.230 eV
Entropy at 298.15 K (vibrations below 60 cm^-1 counted as 60): 500.8 J/(mol K)
Rotational constants (GHz): 0.894, 0.268, 0.229

OB(O)CCBr, C2H6BBrO2

12
OB(O)CCBr C2H6BBrO2
O -0.0998 -0.5848 -1.7763
B -0.8414 -0.3121 -0.6680
O -2.1982 -0.3211 -0.7874
C -0.2553 0.0130 0.7665
C 1.1073 0.6706 0.8410
Br 2.5364 -0.5025 0.1841
H 0.8442 -0.6292 -1.5998
H -2.4711 -0.5674 -1.6740
H -0.9647 0.6750 1.2715
H -0.2437 -0.9077 1.3562
H 1.1816 1.5639 0.2288
H 1.4047 0.9023 1.8575

Frequencies (harmonic, cm-1): 42, 121, 185, 234, 394, 439, 544, 574, 609, 653, 734, 832, 923, 1029, 1048, 1069, 1122, 1193, 1279, 1305, 1411, 1436, 1450, 1497, 3030, 3072, 3103, 3167, 3800, 3853
Zero-point energy: 2.489 eV
Entropy at 298.15 K (vibrations below 60 cm^-1 counted as 60): 359.1 J/(mol K)
Rotational constants (GHz): 5.570, 1.052, 0.919